Computed positions (bohr), displacements from the relaxed shape (bohr), forces (hartree/bohr, ±0.00018) and work on the way back, half of force times distance (hartree), distorted molecules. Atoms in the order of the SMILES, hydrogens last

C(=C/c1cccs1)/C=C/Cc1ccccc1:

30
positions, displacements, forces, work
C 2.477 -4.737 0.632 0.000 0.000 0.000 -0.0001 0.0004 0.0004 0.0000
C 2.558 -4.543 3.173 0.000 0.000 0.000 0.0028 -0.0011 0.0023 0.0000
C 1.563 -2.475 4.696 0.000 0.000 0.000 -0.0404 0.0158 -0.0257 0.0000
C -0.640 -0.944 4.131 -0.151 -0.022 -0.192 0.1425 0.0136 0.1777 0.0280
C -0.833 0.858 6.299 0.000 0.000 0.000 -0.0137 -0.0151 -0.0356 0.0000
C 0.946 0.640 8.155 0.000 0.000 0.000 -0.0043 -0.0030 -0.0091 0.0000
S 3.039 -1.735 7.512 0.000 0.000 0.000 -0.0065 -0.0008 -0.0089 0.0000
C 1.496 -2.849 -1.089 0.000 0.000 0.000 0.0001 -0.0001 0.0002 0.0000
C 1.289 -3.211 -3.587 0.000 0.000 0.000 -0.0001 -0.0001 -0.0007 0.0000
C 0.301 -1.282 -5.430 0.000 0.000 0.000 -0.0002 -0.0004 -0.0002 0.0000
C -0.707 1.063 -4.184 0.000 0.000 0.000 -0.0002 -0.0003 -0.0001 0.0000
C 0.880 3.093 -3.641 0.000 0.000 0.000 -0.0006 0.0004 0.0004 0.0000
C -0.028 5.205 -2.365 0.000 0.000 0.000 0.0003 -0.0004 -0.0002 0.0000
C -2.544 5.311 -1.617 0.000 0.000 0.000 -0.0006 0.0003 0.0006 0.0000
C -4.146 3.297 -2.156 0.000 0.000 0.000 -0.0001 0.0004 0.0001 0.0000
C -3.229 1.190 -3.427 0.000 0.000 0.000 0.0000 -0.0003 -0.0003 0.0000
H 3.252 -6.435 -0.211 0.000 0.000 0.000 0.0001 -0.0002 -0.0001 0.0000
H 3.468 -6.053 4.214 0.000 0.000 0.000 0.0006 -0.0005 -0.0005 0.0000
H -1.744 -1.095 2.727 0.000 0.000 0.000 -0.0805 -0.0113 -0.1023 0.0000
H -2.339 2.233 6.341 0.000 0.000 0.000 0.0004 0.0020 0.0033 0.0000
H 1.135 1.743 9.854 0.000 0.000 0.000 -0.0010 0.0003 -0.0009 0.0000
H 0.947 -1.045 -0.301 0.000 0.000 0.000 0.0001 0.0001 -0.0002 0.0000
H 1.856 -5.014 -4.386 0.000 0.000 0.000 -0.0001 0.0001 0.0001 0.0000
H 1.807 -0.783 -6.755 0.000 0.000 0.000 0.0001 0.0000 0.0000 0.0000
H -1.186 -2.159 -6.567 0.000 0.000 0.000 0.0003 0.0003 0.0002 0.0000
H 2.843 3.010 -4.204 0.000 0.000 0.000 0.0005 -0.0001 -0.0003 0.0000
H 1.230 6.760 -1.951 0.000 0.000 0.000 0.0000 0.0001 -0.0001 0.0000
H -3.253 6.950 -0.624 0.000 0.000 0.000 0.0002 -0.0004 -0.0003 0.0000
H -6.109 3.371 -1.591 0.000 0.000 0.000 0.0002 0.0000 0.0000 0.0000
H -4.478 -0.379 -3.837 0.000 0.000 0.000 0.0002 0.0001 0.0001 0.0000

Sum of the work: 0.0280 hartree. Energy above the relaxed shape: 0.0265 hartree

CC#CCC(=O)NCCc1ccccc1:

30
positions, displacements, forces, work
C -0.126 -1.265 6.410 0.028 0.011 -0.034 0.0110 -0.0142 0.0399 0.0006
C -2.176 -0.885 4.765 0.074 0.008 0.074 -0.0726 0.0166 -0.0652 0.0050
C -3.945 -0.516 3.272 0.034 0.072 0.037 0.0419 -0.0136 0.0380 -0.0009
C -5.881 -0.130 1.355 0.045 0.024 0.028 -0.0328 -0.0138 -0.0033 0.0009
C -4.921 1.028 -1.130 0.049 -0.010 -0.005 -0.0019 0.0035 0.0147 0.0001
O -6.255 0.945 -2.998 0.007 -0.037 0.034 0.0050 0.0024 -0.0056 0.0001
N -2.638 2.201 -0.934 0.057 0.014 0.046 -0.0580 0.0155 -0.0932 0.0037
C -1.429 3.199 -3.281 0.007 0.058 -0.072 0.0256 -0.0351 0.0458 0.0026
C 0.191 1.067 -4.525 0.053 -0.032 0.002 -0.0145 0.0237 -0.0178 0.0008
C 2.084 -0.008 -2.743 0.002 0.004 0.034 0.0038 0.0050 -0.0019 0.0000
C 4.333 1.267 -2.310 -0.034 0.036 0.029 0.0186 -0.0104 0.0092 0.0004
C 6.136 0.241 -0.615 0.021 -0.033 0.012 -0.0186 0.0039 -0.0048 0.0003
C 5.661 -1.956 0.724 0.061 -0.006 0.045 -0.0543 0.0109 -0.0374 0.0025
C 3.305 -3.172 0.287 -0.027 0.034 0.029 0.0289 -0.0018 0.0123 0.0002
C 1.603 -2.244 -1.411 0.016 -0.005 0.044 -0.0002 0.0160 -0.0096 0.0003
H 0.161 0.377 7.601 0.069 0.009 -0.054 -0.0005 0.0022 0.0047 0.0001
H 1.606 -1.539 5.408 0.011 0.045 0.002 0.0114 -0.0066 -0.0078 0.0001
H -0.521 -2.918 7.667 -0.022 -0.006 0.026 0.0075 0.0124 -0.0094 0.0002
H -7.467 1.092 2.099 -0.073 -0.002 0.037 0.0188 -0.0087 -0.0086 0.0008
H -6.906 -1.961 0.801 -0.055 -0.048 0.002 0.0190 0.0238 0.0091 0.0011
H -1.758 1.811 0.549 -0.093 -0.040 -0.035 0.0486 -0.0119 0.0626 0.0031
H -0.206 4.685 -2.606 0.021 -0.025 0.038 0.0033 0.0085 -0.0054 0.0002
H -2.859 3.857 -4.492 0.023 0.011 -0.006 -0.0174 0.0084 -0.0141 0.0001
H 1.104 1.977 -6.226 0.049 0.042 -0.052 -0.0070 -0.0144 0.0158 0.0009
H -1.169 -0.366 -5.146 -0.031 0.007 0.052 0.0059 0.0010 -0.0021 0.0001
H 4.825 2.981 -3.345 0.042 0.024 0.013 -0.0043 -0.0043 0.0029 0.0001
H 7.840 1.240 -0.306 -0.041 -0.016 0.015 0.0158 0.0080 0.0011 0.0004
H 6.906 -2.731 1.990 -0.057 -0.028 -0.010 0.0306 -0.0147 0.0274 0.0008
H 2.909 -4.916 1.247 -0.008 0.024 -0.008 -0.0019 -0.0042 0.0039 0.0001
H -0.130 -3.197 -1.756 0.047 0.025 0.021 -0.0118 -0.0079 -0.0013 0.0004

Sum of the work: 0.0252 hartree. Energy above the relaxed shape: 0.0250 hartree

CONC(=O)NC(C)(C)C:

24
positions, displacements, forces, work
C 3.411 -4.485 -3.936 0.212 0.064 0.049 -0.1131 -0.1433 -0.0686 0.0183
O 1.135 -4.634 -2.518 0.082 -0.116 -0.152 0.0082 -0.0037 0.0698 0.0048
N 2.264 -4.305 0.360 0.359 -0.054 0.209 -0.0296 -0.0065 -0.0753 0.0130
C 0.904 -2.343 1.412 0.026 -0.190 -0.034 0.0217 0.0403 0.0516 0.0044
O 1.098 -2.213 3.722 0.138 -0.079 -0.023 -0.0140 -0.0067 0.0051 0.0008
N 0.081 -0.409 0.036 0.063 -0.122 0.098 -0.0304 0.0228 -0.0650 0.0055
C -1.111 2.005 0.966 0.030 -0.048 0.093 -0.0183 0.0174 -0.0139 0.0013
C 0.777 3.353 2.451 0.011 -0.171 -0.005 -0.0724 0.0848 0.0210 0.0077
C -3.452 1.520 2.536 0.051 0.057 0.116 -0.0493 -0.0012 -0.0728 0.0055
C -1.848 3.851 -1.243 0.001 0.273 0.220 0.0477 -0.1561 -0.0949 0.0317
H 3.866 -2.783 -3.609 -0.398 0.012 0.201 0.0713 0.1199 0.0125 0.0122
H 4.383 -6.265 -3.532 -0.039 -0.121 0.008 0.0194 0.0194 -0.0049 0.0016
H 2.272 -4.730 -5.872 -0.184 0.014 0.017 0.0435 0.0091 0.0252 0.0037
H 1.546 -5.848 1.154 0.053 0.003 0.041 -0.0012 -0.0205 0.0090 -0.0001
H -0.148 -0.705 -1.894 0.092 0.060 -0.011 0.0038 -0.0021 0.0258 0.0000
H 1.399 2.428 3.937 0.060 -0.005 -0.161 0.0265 -0.0487 0.0750 0.0051
H 2.255 3.860 1.439 -0.179 -0.105 0.106 0.0723 0.0194 -0.0551 0.0104
H 0.037 5.335 3.187 0.118 0.043 0.096 0.0063 -0.0412 -0.0132 0.0011
H -2.897 0.428 4.028 0.127 0.125 -0.018 0.0019 -0.0302 0.0429 0.0022
H -5.123 0.647 1.307 -0.240 0.188 0.040 0.0408 0.0048 0.0250 0.0039
H -4.373 3.250 3.045 -0.011 0.035 -0.039 0.0057 0.0138 0.0123 0.0000
H -3.170 2.568 -2.533 0.014 0.029 0.109 0.0147 0.0282 0.0247 -0.0019
H -2.683 5.505 -1.105 0.057 0.160 -0.206 -0.0384 0.0776 0.0297 -0.0021
H -0.244 4.033 -2.747 -0.067 0.015 -0.165 -0.0172 0.0024 0.0341 0.0022

Sum of the work: 0.1315 hartree. Energy above the relaxed shape: 0.1386 hartree

C#C/C=C\[C@@H](O)Oc1ccccc1:

23
positions, displacements, forces, work
C 2.767 1.682 7.356 -0.007 0.029 -0.046 -0.0775 -0.0018 -0.0152 -0.0006
C 0.473 1.624 6.859 -0.097 0.033 0.043 0.1079 0.0015 0.0228 0.0047
C -2.024 1.580 6.251 0.024 0.024 0.071 -0.0417 -0.0184 -0.0480 0.0024
C -2.948 0.581 4.062 0.030 0.046 -0.002 -0.0057 -0.0063 0.0034 0.0002
C -1.368 -0.758 2.074 0.046 0.004 -0.029 -0.0049 -0.0018 0.0205 0.0004
O -1.828 -3.436 2.082 -0.024 -0.053 -0.020 0.0350 0.0267 0.0018 0.0011
O -2.081 0.402 -0.204 0.027 0.056 0.015 0.0032 -0.0111 0.0058 0.0002
C -0.545 -0.004 -2.230 -0.032 -0.023 0.007 0.0199 -0.0041 -0.0140 0.0003
C 1.469 -1.780 -2.359 0.041 -0.028 -0.046 -0.0364 0.0051 0.0395 0.0017
C 2.931 -1.930 -4.472 -0.009 -0.034 -0.008 0.0079 0.0021 -0.0105 0.0000
C 2.521 -0.359 -6.498 0.000 -0.035 0.021 -0.0134 0.0190 -0.0224 0.0006
C 0.496 1.403 -6.402 -0.058 -0.020 0.022 0.0229 -0.0097 -0.0159 0.0007
C -1.006 1.585 -4.278 -0.051 -0.018 0.014 0.0069 -0.0071 -0.0028 0.0001
H 4.643 1.707 7.917 -0.074 0.006 0.015 0.0209 0.0004 0.0047 0.0007
H -3.294 2.398 7.531 0.030 -0.023 0.007 -0.0173 0.0105 0.0159 0.0003
H -5.001 0.577 3.612 -0.008 -0.025 -0.092 0.0166 0.0037 0.0081 0.0005
H 0.659 -0.484 2.492 0.062 0.013 0.040 -0.0087 -0.0053 -0.0063 0.0004
H -3.565 -3.666 1.866 0.015 0.022 -0.005 -0.0297 -0.0041 -0.0035 0.0003
H 1.720 -3.091 -0.772 -0.010 -0.052 -0.011 0.0013 0.0071 -0.0096 0.0001
H 4.417 -3.279 -4.516 -0.030 -0.005 0.005 0.0099 -0.0093 -0.0014 0.0001
H 3.662 -0.494 -8.237 -0.040 -0.036 -0.058 -0.0065 0.0009 0.0135 0.0003
H 0.218 2.618 -8.059 0.014 -0.044 -0.048 -0.0024 -0.0045 0.0106 0.0002
H -2.508 2.926 -4.206 -0.032 -0.034 -0.031 -0.0080 0.0063 0.0031 0.0000

Sum of the work: 0.0151 hartree. Energy above the relaxed shape: 0.0150 hartree